**Geometry, computed (isolated molecules, Å, at the energy minimum)**

NNc1ncc(CO)c(S(N)(=O)=O)c1NC(=O)c1ccccc1, C13H15N5O4S:

38
NNc1ncc(CO)c(S(N)(=O)=O)c1NC(=O)c1ccccc1
N -0.0556 -1.1081 4.3462
N -0.2208 -0.4734 3.0971
C -0.7146 -1.2007 2.0334
N -1.2630 -2.3782 2.2801
C -1.7487 -3.0582 1.2357
C -1.7598 -2.6207 -0.0776
C -2.4011 -3.5244 -1.1035
O -1.5725 -3.8091 -2.2249
C -1.1921 -1.3507 -0.3242
S -1.1649 -0.6959 -1.9919
N 0.1467 -1.3531 -2.6779
O -2.3165 -1.2169 -2.6578
O -0.9683 0.7124 -1.9296
C -0.6360 -0.6429 0.7342
N 0.0109 0.6087 0.6255
C 1.1249 0.8146 -0.1344
O 1.7475 -0.1111 -0.6341
C 1.5508 2.2330 -0.2734
C 0.6288 3.2776 -0.3246
C 1.0738 4.5858 -0.4764
C 2.4354 4.8506 -0.5729
C 3.3549 3.8059 -0.5350
C 2.9139 2.4974 -0.3952
H -0.9390 -1.0365 4.8347
H 0.0805 -2.1004 4.1781
H 0.5599 0.1190 2.8681
H -2.1607 -4.0330 1.4674
H -2.6156 -4.4727 -0.6120
H -3.3441 -3.0957 -1.4388
H -1.9134 -3.2671 -2.9419
H 0.9891 -1.0105 -2.2171
H 0.0823 -2.3666 -2.6659
H -0.4382 1.4080 1.0409
H -0.4327 3.0694 -0.3054
H 0.3582 5.3932 -0.5341
H 2.7793 5.8683 -0.6901
H 4.4120 4.0121 -0.6211
H 3.6089 1.6701 -0.3816

Rotational constants (GHz): 0.373, 0.181, 0.136

CC(=O)O/C(CC(C)(C)C)=N\O, C8H15NO3:

27
CC(=O)O/C(CC(C)(C)C)=N\O
C 3.2717 -0.3941 1.6569
C 2.1771 -0.6302 0.6672
O 2.2864 -0.6962 -0.5215
O 0.9732 -0.7291 1.3177
C -0.1031 -1.2269 0.6105
C -1.2974 -0.3440 0.4928
C -1.2274 0.7744 -0.5666
C -2.5908 1.4631 -0.5720
C -0.1551 1.8082 -0.2272
C -0.9505 0.1748 -1.9423
N -0.1446 -2.4258 0.1841
O 1.0395 -3.1163 0.4543
H 3.4065 -1.2966 2.2505
H 4.1887 -0.1545 1.1312
H 2.9943 0.4115 2.3325
H -1.4769 0.1048 1.4735
H -2.1430 -0.9914 0.2613
H -3.3862 0.7547 -0.8081
H -2.8091 1.9087 0.4001
H -2.6115 2.2569 -1.3193
H 0.8468 1.3945 -0.3216
H -0.2271 2.6507 -0.9163
H -0.2838 2.1900 0.7870
H -1.7148 -0.5571 -2.2085
H -0.9535 0.9599 -2.6995
H 0.0196 -0.3206 -1.9674
H 0.8708 -3.9697 0.0508

Rotational constants (GHz): 1.432, 0.657, 0.554